Conformers of NC[C@@H]1CCN([N+](=O)[O-])C(=O)C1, computed (gas phase, atoms numbered as in the SMILES, hydrogens last, from a machine-learned potential, ±0.004 eV)

conformer: shape | ΔE (eV)
1: H13-N1-C2-C3 170°; N1-C2-C3-C4 -63°; C5-N6-N7-O8 -164° | 0.000
2: H13-N1-C2-C3 -82°; N1-C2-C3-C4 60°; C5-N6-N7-O8 -164° | 0.011
3: H13-N1-C2-C3 56°; N1-C2-C3-C4 -177°; C5-N6-N7-O8 -164° | 0.038
4: H13-N1-C2-C3 -160°; N1-C2-C3-C4 64°; C5-N6-N7-O8 163° | 0.118
5: H13-N1-C2-C3 79°; N1-C2-C3-C4 63°; C5-N6-N7-O8 -161° | 0.137